Conformers of O=C(CC(F)(F)F)OCF (computed, isolated molecules, atoms numbered as in the SMILES, hydrogens last, from a machine-learned potential, ±0.4 kJ/mol)

{"conformer": "1", "shape": "O1-C2-C3-C4 91°; C2-C3-C4-F5 -180°; O1-C2-O8-C9 1°; C2-O8-C9-F10 83°", "delta_e_kj_per_mol": 0.0}
{"conformer": "2", "shape": "O1-C2-C3-C4 0°; C2-C3-C4-F5 61°; O1-C2-O8-C9 0°; C2-O8-C9-F10 -179°", "delta_e_kj_per_mol": 5.7}
{"conformer": "3", "shape": "O1-C2-C3-C4 83°; C2-C3-C4-F5 178°; O1-C2-O8-C9 -1°; C2-O8-C9-F10 178°", "delta_e_kj_per_mol": 6.8}
{"conformer": "4", "shape": "O1-C2-C3-C4 84°; C2-C3-C4-F5 -60°; O1-C2-O8-C9 178°; C2-O8-C9-F10 -73°", "delta_e_kj_per_mol": 25.8}
{"conformer": "5", "shape": "O1-C2-C3-C4 3°; C2-C3-C4-F5 179°; O1-C2-O8-C9 -178°; C2-O8-C9-F10 73°", "delta_e_kj_per_mol": 27.2}